Enthalpies of isomers, calculated (isolated molecules, 298.15 K)

**C8H15BrSi (±0.2 kcal/mol)**

isomer: ΔH relative to the lowest isomer listed (kcal/mol)
C[Si](C)(C)[C@H]1C[C@H]1/C=C/Br: 2.4
C[Si](C)(C)[C@H]1C[C@@H]1/C=C\Br: 0.0
C[Si](C)(C)[C@H]1C[C@H]1/C=C\Br: 1.8
C[Si](C)(C)[C@H]1C[C@@H]1/C=C/Br: 2.4

**C9H12N2O2S2 (±0.2 kcal/mol)**

C[C@H]1[C@H](Sc2ncno2)CSC[C@H]1C=O: 0.0
C[C@H]1[C@@H](C=O)CSC[C@H]1Sc1ncno1: 0.6
C[C@@H]1[C@H](Sc2ncno2)CSC[C@H]1C=O: 2.2
C[C@H]1[C@H](C=O)CSC[C@@H]1Sc1ncno1: 0.6

**C8H13BO2S (±0.5 kcal/mol)**

C=CC[C@H](C=C)S/C=C\B(O)O: 0.0
C=C[C@H](S/C=C\C1CC1)B(O)O: 8.1
C#C[C@H]1CC[C@@H](B(O)OCC)S1: 6.8

**C8H8O3 (±0.2 kcal/mol)**

C#C[C@H]1COC(=O)[C@@H]1[C@@H]1CO1: 0.0
C#C[C@H]1COC(=O)[C@@H]1[C@H]1CO1: 0.8
C#C[C@H]1COC(=O)[C@H]1[C@H]1CO1: 0.0
C#C[C@H]1COC(=O)[C@H]1[C@@H]1CO1: 1.0

**C16H19N3O2 (±0.9 kcal/mol)**

Cc1cc(CC(=O)c2cnc(C(C)(C)C)nn2)ccc1O: 18.4
COc1cnc(C(C)(C)C)c(C(=O)Nc2ccccn2)c1: 0.0

**C10H7F3N2 (±0.2 kcal/mol)**

N#CC/N=C\c1ccc(C(F)(F)F)cc1: 5.0
N#CC/N=C/c1ccc(C(F)(F)F)cc1: 0.0